Effects of one substituent, calculated (isolated molecules, 298.15 K, ±3 kJ/mol)

Bond dissociation enthalpy

substituent: molecule | product | bond dissociation enthalpy (kJ/mol)
H: c1ccc(-c2ccccc2)cc1 | [c]1ccccc1-c1ccccc1 + [H] | 471
acetyl: CC(=O)c1cccc(-c2ccccc2)c1 | CC(=O)c1cc[c]c(-c2ccccc2)c1 + [H] | 471
methoxycarbonyl: COC(=O)c1cccc(-c2ccccc2)c1 | COC(=O)c1cc[c]c(-c2ccccc2)c1 + [H] | 471
formyl: O=Cc1cccc(-c2ccccc2)c1 | O=Cc1cc[c]c(-c2ccccc2)c1 + [H] | 471
carboxy: O=C(O)c1cccc(-c2ccccc2)c1 | O=C(O)c1cc[c]c(-c2ccccc2)c1 + [H] | 471
carbamoyl: NC(=O)c1cccc(-c2ccccc2)c1 | NC(=O)c1cc[c]c(-c2ccccc2)c1 + [H] | 472
aminomethyl: NCc1cccc(-c2ccccc2)c1 | NCc1cc[c]c(-c2ccccc2)c1 + [H] | 472
hydroxymethyl: OCc1cccc(-c2ccccc2)c1 | OCc1cc[c]c(-c2ccccc2)c1 + [H] | 472
isopropyl: CC(C)c1cccc(-c2ccccc2)c1 | CC(C)c1cc[c]c(-c2ccccc2)c1 + [H] | 472
ethyl: CCc1cccc(-c2ccccc2)c1 | CCc1cc[c]c(-c2ccccc2)c1 + [H] | 472
methylsulfonyl: CS(=O)(=O)c1cccc(-c2ccccc2)c1 | CS(=O)(=O)c1cc[c]c(-c2ccccc2)c1 + [H] | 472
methyl: Cc1cccc(-c2ccccc2)c1 | Cc1cc[c]c(-c2ccccc2)c1 + [H] | 472
ethynyl: C#Cc1cccc(-c2ccccc2)c1 | C#Cc1cc[c]c(-c2ccccc2)c1 + [H] | 472
phenyl: c1ccc(-c2cccc(-c3ccccc3)c2)cc1 | [c]1ccc(-c2ccccc2)cc1-c1ccccc1 + [H] | 472
vinyl: C=Cc1cccc(-c2ccccc2)c1 | C=Cc1cc[c]c(-c2ccccc2)c1 + [H] | 472
tert-butyl: CC(C)(C)c1cccc(-c2ccccc2)c1 | CC(C)(C)c1cc[c]c(-c2ccccc2)c1 + [H] | 472
trifluoromethyl: FC(F)(F)c1cccc(-c2ccccc2)c1 | FC(F)(F)c1cc[c]c(-c2ccccc2)c1 + [H] | 473
cyclopropyl: c1ccc(-c2cccc(C3CC3)c2)cc1 | [c]1ccc(C2CC2)cc1-c1ccccc1 + [H] | 473
cyano: N#Cc1cccc(-c2ccccc2)c1 | N#Cc1cc[c]c(-c2ccccc2)c1 + [H] | 473
nitro: O=[N+]([O-])c1cccc(-c2ccccc2)c1 | O=[N+]([O-])c1cc[c]c(-c2ccccc2)c1 + [H] | 473
acetamido: CC(=O)Nc1cccc(-c2ccccc2)c1 | CC(=O)Nc1cc[c]c(-c2ccccc2)c1 + [H] | 473
bromo: Brc1cccc(-c2ccccc2)c1 | Brc1cc[c]c(-c2ccccc2)c1 + [H] | 474
chloro: Clc1cccc(-c2ccccc2)c1 | Clc1cc[c]c(-c2ccccc2)c1 + [H] | 474
mercapto: Sc1cccc(-c2ccccc2)c1 | Sc1cc[c]c(-c2ccccc2)c1 + [H] | 474
acetoxy: CC(=O)Oc1cccc(-c2ccccc2)c1 | CC(=O)Oc1cc[c]c(-c2ccccc2)c1 + [H] | 474
methylthio: CSc1cccc(-c2ccccc2)c1 | CSc1cc[c]c(-c2ccccc2)c1 + [H] | 474
fluoro: Fc1cccc(-c2ccccc2)c1 | Fc1cc[c]c(-c2ccccc2)c1 + [H] | 475
methoxy: COc1cccc(-c2ccccc2)c1 | COc1cc[c]c(-c2ccccc2)c1 + [H] | 475
amino: Nc1cccc(-c2ccccc2)c1 | Nc1cc[c]c(-c2ccccc2)c1 + [H] | 475
hydroxy: Oc1cccc(-c2ccccc2)c1 | Oc1cc[c]c(-c2ccccc2)c1 + [H] | 475
dimethylamino: CN(C)c1cccc(-c2ccccc2)c1 | CN(C)c1cc[c]c(-c2ccccc2)c1 + [H] | 475

Hydrogenation of the C=O bond with [H][H]

substituent: molecule | product | reaction enthalpy (kJ/mol)
methylsulfonyl: CS(=O)(=O)CC(=O)Cc1ccc(N)cc1 | CS(=O)(=O)CC(O)Cc1ccc(N)cc1 | -70
carbamoyl: NC(=O)CC(=O)Cc1ccc(N)cc1 | NC(=O)CC(O)Cc1ccc(N)cc1 | -69
2-thienyl: Nc1ccc(CC(=O)Cc2cccs2)cc1 | Nc1ccc(CC(O)Cc2cccs2)cc1 | -67
H: CC(=O)Cc1ccc(N)cc1 | CC(O)Cc1ccc(N)cc1 | -64
phenyl: Nc1ccc(CC(=O)Cc2ccccc2)cc1 | Nc1ccc(CC(O)Cc2ccccc2)cc1 | -63
4-fluorophenyl: Nc1ccc(CC(=O)Cc2ccc(F)cc2)cc1 | Nc1ccc(CC(O)Cc2ccc(F)cc2)cc1 | -62
4-pyridyl: Nc1ccc(CC(=O)Cc2ccncc2)cc1 | Nc1ccc(CC(O)Cc2ccncc2)cc1 | -61

Proton affinity

substituent: molecule | product | proton affinity (kJ/mol)
methylsulfonyl: CS(=O)(=O)c1cccnc1-c1ccc(Cl)cc1 | CS(=O)(=O)c1ccc[nH+]c1-c1ccc(Cl)cc1 | 917
trifluoromethyl: FC(F)(F)c1cccnc1-c1ccc(Cl)cc1 | FC(F)(F)c1ccc[nH+]c1-c1ccc(Cl)cc1 | 918
acetyl: CC(=O)c1cccnc1-c1ccc(Cl)cc1 | CC(=O)c1ccc[nH+]c1-c1ccc(Cl)cc1 | 933
H: Clc1ccc(-c2ccccn2)cc1 | Clc1ccc(-c2cccc[nH+]2)cc1 | 945
mercapto: Sc1cccnc1-c1ccc(Cl)cc1 | Sc1ccc[nH+]c1-c1ccc(Cl)cc1 | 946
acetamido: CC(=O)Nc1cccnc1-c1ccc(Cl)cc1 | CC(=O)Nc1ccc[nH+]c1-c1ccc(Cl)cc1 | 954
cyclobutyl: Clc1ccc(-c2ncccc2C2CCC2)cc1 | Clc1ccc(-c2[nH+]cccc2C2CCC2)cc1 | 967